## Computed proton affinities of COc1ccc(CC(O)C(O)OC(F)(F)F)cc1 (gas phase, 298.15 K, from a machine-learned potential, ±0.7 kcal/mol)

| ion formed | atom | proton affinity (kcal/mol) |
| --- | --- | --- |
| COc1ccc(CC([OH2+])C(O)OC(F)(F)F)cc1 | O | 195.1 |
| COc1ccc(CC(O)C([OH2+])OC(F)(F)F)cc1 | O | 189.3 |
| C[OH+]c1ccc(CC(O)C(O)OC(F)(F)F)cc1 | O | 188.6 |